**Calculated tautomers (isolated molecules, 298.15 K, ±0.02 eV)**

| tautomer A | tautomer B | ΔH (A to B) (eV) | ΔG (A to B) (eV) |
| --- | --- | --- | --- |
| N=C(O)C1CN(C2CC2)CCO1 | NC(=O)C1CN(C2CC2)CCO1 | -0.588 | -0.605 |
| NC(O)=C1CN(C2CC2)CCO1 | NC(=O)C1CN(C2CC2)CCO1 | -1.209 | -1.200 |
| N=C(O)C1CN(CO)CCO1 | NC(=O)C1CN(CO)CCO1 | -0.555 | -0.569 |
| NC(O)=C1CN(CO)CCO1 | NC(=O)C1CN(CO)CCO1 | -1.132 | -1.127 |
| NC(O)=C1CN(Cl)CCO1 | NC(=O)C1CN(Cl)CCO1 | -1.073 | -1.057 |
| N=C(O)C1CN(Cl)CCO1 | NC(=O)C1CN(Cl)CCO1 | -0.603 | -0.621 |
| N=C(O)C1CN(F)CCO1 | NC(=O)C1CN(F)CCO1 | -0.548 | -0.561 |
| NC(O)=C1CN(F)CCO1 | NC(=O)C1CN(F)CCO1 | -1.076 | -1.072 |
| N=C(O)C1CN(N)CCO1 | NC(=O)C1CN(N)CCO1 | -0.555 | -0.568 |
| NC(O)=C1CN(N)CCO1 | NC(=O)C1CN(N)CCO1 | -1.135 | -1.130 |
| N=C(O)C1CN(S)CCO1 | NC(=O)C1CN(S)CCO1 | -0.588 | -0.606 |
| NC(O)=C1CN(S)CCO1 | NC(=O)C1CN(S)CCO1 | -1.131 | -1.130 |
| N=C(O)C1CN(c2ccccc2)CCO1 | NC(=O)C1CN(c2ccccc2)CCO1 | -0.550 | -0.564 |
| NC(O)=C1CN(c2ccccc2)CCO1 | NC(=O)C1CN(c2ccccc2)CCO1 | -1.136 | -1.120 |
| N=C(O)C1CNCCO1 | NC(=O)C1CNCCO1 | -0.575 | -0.588 |
| NC(O)=C1CNCCO1 | NC(=O)C1CNCCO1 | -1.141 | -1.136 |
| N=C(O)N1CCOC(Br)C1 | NC(=O)N1CCOC(Br)C1 | -0.715 | -0.709 |
| N=C(O)N1CCOC(C(F)(F)F)C1 | NC(=O)N1CCOC(C(F)(F)F)C1 | -0.649 | -0.651 |
| N=C(O)N1CCOC(C2CC2)C1 | NC(=O)N1CCOC(C2CC2)C1 | -0.632 | -0.630 |
| N=C(O)N1CCOC(Cc2ccccc2)C1 | NC(=O)N1CCOC(Cc2ccccc2)C1 | -0.727 | -0.732 |